Calculated acidities (isolated molecules, 298.15 K, ±2 kJ/mol)

CSCS(=O)(=O)NCN(C)C

ion formed	atom	deprotonation enthalpy (kJ/mol)
CSCS(=O)(=O)[N-]CN(C)C	N	1425.8
CS[CH-]S(=O)(=O)NCN(C)C	C	1483.2

CCC=CC(=O)OCC(N)=O

ion formed	atom	deprotonation enthalpy (kJ/mol)
CCC=CC(=O)OCC([NH-])=O	N	1492.0
CCC=CC(=O)O[CH-]C(N)=O	C	1543.8

CC(=O)CNC(=O)CN(C)C

ion formed	atom	deprotonation enthalpy (kJ/mol)
CC(=O)C[N-]C(=O)CN(C)C	N	1474.2
CC(=O)[CH-]NC(=O)CN(C)C	C	1482.8
[CH2-]C(=O)CNC(=O)CN(C)C	C	1496.4
CC(=O)CNC(=O)[CH-]N(C)C	C	1541.2

COC(C[Si](C)(C)C)=NCOC(C)=O

ion formed	atom	deprotonation enthalpy (kJ/mol)
[CH2-]C(=O)OCN=C(C[Si](C)(C)C)OC	C	1521.0

CCNC(=S)NF

ion formed	atom	deprotonation enthalpy (kJ/mol)
CCNC(=S)[N-]F	N	1390.2
CC[N-]C(=S)NF	N	1422.4